# Conformers of CO/C(CCc1ccccc1)=N/CB(O)O, computed (gas phase, atoms numbered as in the SMILES, hydrogens last, ±0.1 kcal/mol)

| conformer | shape | ΔE (kcal/mol) |
| --- | --- | --- |
| 1 | C1-O2-C3-C4 177°; O2-C3-C4-C5 -77°; C3-C4-C5-C6 -64°; C4-C5-C6-C7 88°; C3-N12-C13-B14 -144°; hydrogen bond O16-H···N12 2.13 Å | 0.00 |
| 2 | C1-O2-C3-C4 -177°; O2-C3-C4-C5 79°; C3-C4-C5-C6 66°; C4-C5-C6-C7 89°; C3-N12-C13-B14 141°; hydrogen bond O16-H···N12 2.14 Å | 1.73 |
| 3 | C1-O2-C3-C4 178°; O2-C3-C4-C5 -75°; C3-C4-C5-C6 -65°; C4-C5-C6-C7 -88°; C3-N12-C13-B14 80° | 4.62 |
| 4 | C1-O2-C3-C4 174°; O2-C3-C4-C5 -98°; C3-C4-C5-C6 62°; C4-C5-C6-C7 86°; C3-N12-C13-B14 -111° | 8.05 |